# Conformers (calculated, isolated molecules, atoms numbered as in the SMILES, hydrogens last, machine-learned potential, ±0.4 kJ/mol)

## O=C(OCC[C@H]1CC[C@@H]2CCNC[C@@H]2O1)Oc1nnn[nH]1

conformer	shape	relative energy (kJ/mol)
1	O1-C2-O3-C4 -1°; C2-O3-C4-C5 -175°; O3-C4-C5-C6 -178°; C4-C5-C6-C7 -179°; O1-C2-O16-C17 1°; C5 on C6 equatorial; C10 on C9 equatorial; C13 on C14 axial; C8 on C9 axial; O15 on C14 equatorial	0.00
2	O1-C2-O3-C4 0°; C2-O3-C4-C5 -81°; O3-C4-C5-C6 -168°; C4-C5-C6-C7 -177°; O1-C2-O16-C17 1°; C5 on C6 equatorial; C10 on C9 equatorial; C13 on C14 axial; C8 on C9 axial; O15 on C14 equatorial	0.96
3	O1-C2-O3-C4 -2°; C2-O3-C4-C5 -82°; O3-C4-C5-C6 177°; C4-C5-C6-C7 64°; O1-C2-O16-C17 1°; C5 on C6 equatorial; C10 on C9 equatorial; C13 on C14 axial; C8 on C9 axial; O15 on C14 equatorial	7.82
4	O1-C2-O3-C4 1°; C2-O3-C4-C5 179°; O3-C4-C5-C6 177°; C4-C5-C6-C7 65°; O1-C2-O16-C17 -1°; C5 on C6 equatorial; C10 on C9 equatorial; C13 on C14 axial; C8 on C9 axial; O15 on C14 equatorial	8.01
5	O1-C2-O3-C4 0°; C2-O3-C4-C5 168°; O3-C4-C5-C6 -70°; C4-C5-C6-C7 -51°; O1-C2-O16-C17 0°; C5 on C6 equatorial; C10 on C9 equatorial; C13 on C14 axial; C8 on C9 axial; O15 on C14 equatorial; hydrogen bond N21-H···O1 2.09 Å	14.29

## O=C(OCCC1CCCC1)n1nnc(C(F)(F)F)n1

conformer	shape	relative energy (kJ/mol)
1	O1-C2-O3-C4 1°; C2-O3-C4-C5 179°; O3-C4-C5-C6 -60°; C4-C5-C6-C7 -58°; O1-C2-N11-N12 2°	0.00
2	O1-C2-O3-C4 -3°; C2-O3-C4-C5 -106°; O3-C4-C5-C6 67°; C4-C5-C6-C7 65°; O1-C2-N11-N12 179°	0.13
3	O1-C2-O3-C4 1°; C2-O3-C4-C5 178°; O3-C4-C5-C6 -61°; C4-C5-C6-C7 -59°; O1-C2-N11-N12 -179°	0.91
4	O1-C2-O3-C4 -3°; C2-O3-C4-C5 -84°; O3-C4-C5-C6 -179°; C4-C5-C6-C7 63°; O1-C2-N11-N12 178°	1.22
5	O1-C2-O3-C4 1°; C2-O3-C4-C5 178°; O3-C4-C5-C6 -60°; C4-C5-C6-C7 -59°; O1-C2-N11-N12 3°	1.54

## O=C(OCC[C@H]1CCCCN1)c1ccccc1

conformer	shape	relative energy (kJ/mol)
1	O1-C2-O3-C4 0°; C2-O3-C4-C5 -178°; O3-C4-C5-C6 68°; C4-C5-C6-C7 164°; O1-C2-C12-C13 -175°; C5 on C6 equatorial	0.00
2	O1-C2-O3-C4 -1°; C2-O3-C4-C5 -79°; O3-C4-C5-C6 -59°; C4-C5-C6-C7 173°; O1-C2-C12-C13 3°; C5 on C6 equatorial	2.24
3	O1-C2-O3-C4 1°; C2-O3-C4-C5 82°; O3-C4-C5-C6 -180°; C4-C5-C6-C7 175°; O1-C2-C12-C13 -179°; C5 on C6 equatorial	3.63
4	O1-C2-O3-C4 0°; C2-O3-C4-C5 -179°; O3-C4-C5-C6 58°; C4-C5-C6-C7 55°; O1-C2-C12-C13 -179°; C5 on C6 equatorial	5.54
5	O1-C2-O3-C4 0°; C2-O3-C4-C5 -179°; O3-C4-C5-C6 -175°; C4-C5-C6-C7 175°; O1-C2-C12-C13 -178°; C5 on C6 equatorial	5.72

## O=C(OCCC[C@H]1CCCN1)[C@@H]1CCS1

conformer	shape	relative energy (kJ/mol)
1	O1-C2-O3-C4 6°; C2-O3-C4-C5 81°; O3-C4-C5-C6 -179°; C4-C5-C6-C7 63°; C5-C6-C7-C8 55°	0.00
2	O1-C2-O3-C4 7°; C2-O3-C4-C5 81°; O3-C4-C5-C6 -177°; C4-C5-C6-C7 -178°; C5-C6-C7-C8 180°	1.06
3	O1-C2-O3-C4 4°; C2-O3-C4-C5 72°; O3-C4-C5-C6 65°; C4-C5-C6-C7 -60°; C5-C6-C7-C8 -170°	1.73
4	O1-C2-O3-C4 2°; C2-O3-C4-C5 178°; O3-C4-C5-C6 -173°; C4-C5-C6-C7 -60°; C5-C6-C7-C8 -177°	3.55
5	O1-C2-O3-C4 -5°; C2-O3-C4-C5 -77°; O3-C4-C5-C6 -49°; C4-C5-C6-C7 -51°; C5-C6-C7-C8 -175°	3.56